**Electron affinities of radicals, calculated (isolated molecules, 298.15 K, ±0.5 kcal/mol)**

{"radical": "C[N]C1CSCN1CN", "anion": "C[N-]C1CSCN1CN", "electron_affinity_kcal_per_mol": 35.2}
{"radical": "CNC1CSCN1C[NH]", "anion": "CNC1CSCN1C[NH-]", "electron_affinity_kcal_per_mol": 36.2}
{"radical": "C[N]C1NC(OC(F)(F)F)CC1Cl", "anion": "C[N-]C1NC(OC(F)(F)F)CC1Cl", "electron_affinity_kcal_per_mol": 39.3}
{"radical": "CNC1NC(C#CC2=N[N]C=C2)CS1", "anion": "CNC1NC(C#Cc2cc[n-]n2)CS1", "electron_affinity_kcal_per_mol": 74.8}